# Proton affinities of CC(CC=O)N(C)C, calculated (isolated molecules, 298.15 K, machine-learned potential, ±0.5 kcal/mol)

ion formed: atom, proton affinity (kcal/mol)
- CC(CC=O)[NH+](C)C: N, 235.1